**Geometry (calculated, gas phase, Å, at the energy minimum)**

**CC(C)[C@@H]1CS[C@@H](C(C)C)[C@@H]2CN(C#N)CN[C@H]21, C14H25N3S**

Rotational constants (GHz): 0.405, 0.349, 0.208

43
CC(C)[C@@H]1CS[C@@H](C(C)C)[C@@H]2CN(C#N)CN[C@H]21
C -2.47 -1.33 -2.75
C -2.61 -0.41 -1.54
C -2.69 1.04 -2.01
C -1.56 -0.67 -0.44
C -1.91 0.09 0.85
S -1.13 1.71 0.98
C 0.60 1.16 1.06
C 1.16 1.18 2.50
C 0.38 0.31 3.47
C 1.24 2.61 3.02
C 0.84 -0.18 0.34
C 2.29 -0.18 -0.13
N 2.59 -1.42 -0.86
C 3.89 -1.64 -1.10
N 5.02 -1.87 -1.30
C 1.70 -1.57 -2.03
N 0.33 -1.61 -1.63
C -0.10 -0.44 -0.86
H -2.41 -2.37 -2.46
H -1.58 -1.10 -3.33
H -3.34 -1.21 -3.40
H -3.57 -0.65 -1.07
H -2.90 1.73 -1.19
H -3.48 1.15 -2.75
H -1.76 1.36 -2.48
H -1.64 -1.73 -0.20
H -2.99 0.27 0.90
H -1.64 -0.50 1.73
H 1.13 1.94 0.50
H 2.19 0.79 2.44
H 0.35 -0.74 3.16
H -0.64 0.67 3.57
H 0.85 0.34 4.46
H 0.24 3.04 3.10
H 1.69 2.64 4.01
H 1.84 3.24 2.36
H 0.71 -1.00 1.05
H 2.98 -0.11 0.71
H 2.46 0.68 -0.79
H 1.97 -2.49 -2.54
H 1.84 -0.73 -2.71
H 0.17 -2.45 -1.09
H -0.03 0.42 -1.53

**CC(C)[C@@H]1CS[C@@H](C(C)C)[C@H]2CN(C#N)CN[C@H]21, C14H25N3S**

Rotational constants (GHz): 0.402, 0.347, 0.221

43
CC(C)[C@@H]1CS[C@@H](C(C)C)[C@H]2CN(C#N)CN[C@H]21
C 2.40 -1.75 2.22
C 1.28 -2.35 1.37
C 1.73 -3.64 0.70
C 0.69 -1.36 0.35
C 1.69 -0.96 -0.73
S 0.94 -0.03 -2.08
C 0.32 1.36 -1.09
C -0.33 2.40 -2.03
C -0.96 3.54 -1.24
C 0.69 2.96 -3.01
C -0.58 0.88 0.04
C -1.91 0.30 -0.43
N -2.72 -0.05 0.75
C -4.00 -0.35 0.50
N -5.12 -0.58 0.31
C -2.04 -0.97 1.68
N -0.78 -0.45 2.12
C 0.12 -0.10 1.01
H 3.25 -1.44 1.60
H 2.07 -0.90 2.80
H 2.77 -2.50 2.92
H 0.46 -2.59 2.05
H 0.96 -4.05 0.05
H 1.97 -4.39 1.46
H 2.63 -3.49 0.10
H -0.12 -1.89 -0.17
H 2.12 -1.84 -1.20
H 2.51 -0.37 -0.31
H 1.20 1.84 -0.64
H -1.12 1.89 -2.60
H -1.79 3.22 -0.61
H -1.34 4.30 -1.93
H -0.22 4.02 -0.60
H 1.13 2.19 -3.64
H 1.49 3.46 -2.48
H 0.21 3.69 -3.67
H -0.83 1.76 0.65
H -1.75 -0.58 -1.07
H -2.47 1.03 -1.01
H -1.87 -1.94 1.19
H -2.69 -1.12 2.53
H -0.94 0.38 2.69
H 0.96 0.44 1.45

**CC(C)[C@@H]1[C@@H](C(C)C)CS[C@H]1N(C)c1cncnc1NO, C15H26N4OS**

Rotational constants (GHz): 0.528, 0.170, 0.154

47
CC(C)[C@@H]1[C@@H](C(C)C)CS[C@H]1N(C)c1cncnc1NO
C 1.56 1.54 1.07
C 1.81 0.68 -0.17
C 2.04 1.57 -1.39
C 0.71 -0.38 -0.37
C 0.95 -1.30 -1.58
C 2.22 -2.16 -1.48
C 2.38 -3.03 -2.73
C 2.30 -3.02 -0.22
C -0.34 -2.08 -1.76
S -1.64 -0.83 -1.69
C -0.70 0.21 -0.48
N -1.33 0.36 0.83
C -1.75 -0.89 1.47
C -2.31 1.37 0.91
C -3.09 1.85 -0.12
N -3.97 2.86 0.02
C -4.05 3.39 1.23
N -3.34 3.03 2.31
C -2.48 2.04 2.15
N -1.75 1.64 3.25
O -1.75 2.58 4.30
H 0.69 2.18 0.94
H 1.40 0.92 1.95
H 2.42 2.18 1.26
H 2.74 0.12 0.01
H 2.81 2.31 -1.17
H 2.36 1.00 -2.26
H 1.13 2.11 -1.66
H 0.71 -1.01 0.52
H 1.05 -0.67 -2.47
H 3.07 -1.47 -1.46
H 2.30 -2.44 -3.64
H 1.61 -3.81 -2.76
H 3.35 -3.53 -2.73
H 3.21 -3.62 -0.23
H 2.31 -2.42 0.69
H 1.46 -3.71 -0.16
H -0.40 -2.58 -2.73
H -0.48 -2.82 -0.97
H -0.66 1.21 -0.91
H -2.14 -0.66 2.46
H -0.89 -1.56 1.59
H -2.52 -1.41 0.89
H -3.01 1.43 -1.12
H -4.76 4.19 1.37
H -0.80 1.40 3.02
H -2.44 3.21 4.01

**CC(C)[C@H]1[C@@H](C(C)C)CS[C@@H]1N(C)c1cncnc1NO, C15H26N4OS**

Rotational constants (GHz): 0.374, 0.220, 0.204

47
CC(C)[C@H]1[C@@H](C(C)C)CS[C@@H]1N(C)c1cncnc1NO
C 0.62 -2.15 1.99
C -0.39 -2.04 0.85
C -1.75 -2.56 1.33
C -0.37 -0.62 0.24
C -1.06 -0.44 -1.13
C -0.74 -1.52 -2.17
C -1.46 -1.21 -3.49
C 0.76 -1.62 -2.42
C -2.56 -0.26 -0.89
S -2.73 0.57 0.71
C -0.97 0.47 1.14
N -0.30 1.76 0.90
C -0.92 2.89 1.59
C 1.10 1.75 1.16
C 1.74 1.14 2.21
N 3.08 1.16 2.38
C 3.76 1.81 1.45
N 3.27 2.46 0.39
C 1.94 2.44 0.26
N 1.40 3.16 -0.77
O 2.30 3.51 -1.79
H 0.71 -3.19 2.31
H 0.30 -1.57 2.86
H 1.61 -1.80 1.69
H -0.04 -2.71 0.06
H -1.62 -3.57 1.72
H -2.15 -1.95 2.13
H -2.48 -2.60 0.53
H 0.69 -0.39 0.11
H -0.68 0.51 -1.52
H -1.11 -2.48 -1.80
H -1.20 -1.95 -4.24
H -2.54 -1.21 -3.37
H -1.16 -0.23 -3.86
H 0.97 -2.36 -3.19
H 1.31 -1.91 -1.52
H 1.15 -0.66 -2.76
H -3.08 -1.21 -0.86
H -3.01 0.37 -1.66
H -0.93 0.20 2.21
H -0.92 2.76 2.68
H -1.95 3.01 1.24
H -0.37 3.80 1.34
H 1.18 0.60 2.96
H 4.84 1.82 1.55
H 0.56 2.76 -1.15
H 3.16 3.30 -1.38

**CC(C)[C@@H]1CS[C@@H]2[C@@H](/N=C\c3nn[nH]n3)CC[C@@]21C#N, C13H18N6S**

Rotational constants (GHz): 0.678, 0.190, 0.174

38
CC(C)[C@@H]1CS[C@@H]2[C@@H](/N=C\c3nn[nH]n3)CC[C@@]21C#N
C -2.48 0.37 2.66
C -1.47 -0.76 2.55
C -2.09 -2.05 3.09
C -0.95 -0.98 1.12
C 0.20 -1.98 1.07
S 0.84 -1.93 -0.61
C 0.40 -0.19 -0.87
C 1.64 0.72 -0.90
N 1.28 2.00 -1.49
C 1.27 2.15 -2.75
C 1.55 1.17 -3.81
N 1.64 1.57 -5.11
N 1.87 0.49 -5.81
N 1.91 -0.50 -4.94
N 1.72 -0.15 -3.68
C 1.94 0.92 0.58
C 0.56 1.16 1.19
C -0.43 0.28 0.37
C -1.56 1.08 -0.12
N -2.45 1.68 -0.54
H -2.85 0.44 3.69
H -2.05 1.34 2.41
H -3.33 0.21 2.00
H -0.61 -0.52 3.19
H -2.93 -2.35 2.47
H -2.46 -1.90 4.10
H -1.38 -2.87 3.11
H -1.77 -1.38 0.52
H -0.13 -2.99 1.28
H 0.97 -1.71 1.80
H -0.18 -0.12 -1.79
H 2.45 0.23 -1.44
H 1.01 3.13 -3.15
H 2.07 -1.45 -5.21
H 2.62 1.76 0.74
H 2.39 0.02 0.98
H 0.52 0.93 2.25
H 0.28 2.21 1.07

**CC(C)[C@@H]1CS[C@@H]2[C@H](/N=C/c3nn[nH]n3)CC[C@@]21C#N, C13H18N6S**

Rotational constants (GHz): 0.568, 0.189, 0.169

38
CC(C)[C@@H]1CS[C@@H]2[C@H](/N=C/c3nn[nH]n3)CC[C@@]21C#N
C 0.05 -0.73 -3.60
C -0.52 0.15 -2.49
C -1.69 0.96 -3.03
C -0.95 -0.69 -1.28
C -1.61 0.13 -0.16
S -1.85 -1.04 1.19
C -0.21 -1.74 0.92
C 0.95 -1.14 1.76
N 0.73 0.27 1.98
C 0.52 0.64 3.18
C 0.25 2.05 3.50
N 0.12 2.47 4.77
N -0.11 3.76 4.71
N -0.11 4.05 3.42
N 0.11 3.03 2.61
C 2.14 -1.30 0.82
C 1.56 -0.83 -0.51
C 0.18 -1.51 -0.59
C 0.32 -2.82 -1.23
N 0.45 -3.86 -1.72
H -0.69 -1.46 -3.93
H 0.32 -0.11 -4.46
H 0.94 -1.28 -3.29
H 0.26 0.85 -2.16
H -2.05 1.69 -2.31
H -2.52 0.30 -3.29
H -1.39 1.49 -3.93
H -1.70 -1.41 -1.62
H -2.58 0.52 -0.46
H -0.97 0.95 0.17
H -0.27 -2.81 1.14
H 1.06 -1.69 2.70
H 0.51 -0.03 4.03
H -0.27 4.99 3.09
H 2.43 -2.35 0.76
H 3.00 -0.71 1.14
H 1.43 0.25 -0.48
H 2.19 -1.07 -1.37